**Calculated bond lengths and angles of CC[C@]1(COc2cncc(N(C)C)c2)CSc2nnsc21 (isolated molecules, atoms numbered as in the SMILES, hydrogens last)**

bond: length (Å)
C1-C2: 1.522
C2-C3: 1.538
C3-C4: 1.537
C4-O5: 1.419
O5-C6: 1.380
C6:C7: 1.387
C7:N8: 1.335
N8:C9: 1.328
C9:C10: 1.412
C10-N11: 1.380
N11-C12: 1.452
N11-C13: 1.451
C10:C14: 1.400
C3-C15: 1.559
C15-S16: 1.836
S16-C17: 1.746
C17:N18: 1.354
N18:N19: 1.294
N19:S20: 1.691
S20:C21: 1.684
C21-C3: 1.501
C14:C6: 1.384
C21:C17: 1.368

angle: value (degrees)
C1-C2-C3: 114.3
C2-C3-C4: 107.7
C2-C3-C15: 111.8
C2-C3-C21: 110.9
C4-C3-C15: 109.1
C4-C3-C21: 112.7
C15-C3-C21: 104.7
C3-C4-O5: 113.7
C4-O5-C6: 115.2
O5-C6-C7: 121.2
O5-C6-C14: 118.4
C7-C6-C14: 120.4
C6-C7-N8: 121.4
C7-N8-C9: 118.8